**Calculated deprotonation enthalpy by substituent (gas phase, 298.15 K, machine-learned potential, ±0.02 eV)**

substituent      molecule                        product                         deprotonation enthalpy (eV)
methylsulfonyl   CS(=O)(=O)c1cc(C(N)=O)[nH]n1    CS(=O)(=O)c1cc(C(N)=O)[n-]n1    14.035
methoxy          COc1cc(C(N)=O)[nH]n1            COc1cc(C(N)=O)[n-]n1            14.765
fluoro           NC(=O)c1cc(F)n[nH]1             NC(=O)c1cc(F)n[n-]1             14.504
aminomethyl      NCc1cc(C(N)=O)[nH]n1            NCc1cc(C(N)=O)[n-]n1            14.661
isopropyl        CC(C)c1cc(C(N)=O)[nH]n1         CC(C)c1cc(C(N)=O)[n-]n1         14.770
methoxycarbonyl  COC(=O)c1cc(C(N)=O)[nH]n1       COC(=O)c1cc(C(N)=O)[n-]n1       14.382
hydroxymethyl    NC(=O)c1cc(CO)n[nH]1            NC(=O)c1cc(CO)n[n-]1            14.496
acetamido        CC(=O)Nc1cc(C(N)=O)[nH]n1       CC(=O)Nc1cc(C(N)=O)[n-]n1       14.494
vinyl            C=Cc1cc(C(N)=O)[nH]n1           C=Cc1cc(C(N)=O)[n-]n1           14.613
tert-butyl       CC(C)(C)c1cc(C(N)=O)[nH]n1      CC(C)(C)c1cc(C(N)=O)[n-]n1      14.731
nitro            NC(=O)c1cc([N+](=O)[O-])n[nH]1  NC(=O)c1cc([N+](=O)[O-])n[n-]1  13.940
cyano            N#Cc1cc(C(N)=O)[nH]n1           N#Cc1cc(C(N)=O)[n-]n1           14.017